# Calculated reaction enthalpies from bond strengths (isolated molecules, 298.15 K, bond dissociation enthalpies in kJ/mol, ±2 kJ/mol)

O=CCC(=O)C1CCC1 + ammonia (N) -> NC(=O)CC(=O)C1CCC1 + hydrogen ([H][H])
Broken: C-H in O=CCC(=O)C1CCC1 373.9, N-H in ammonia (N) 448.6
Formed: C-N in NC(=O)CC(=O)C1CCC1 424.0, H-H in hydrogen ([H][H]) 435.4
ΔH = 822.5 - 859.4 = -36.9 kJ/mol